**Computed reaction enthalpies from bond strengths (isolated molecules, 298.15 K, bond dissociation enthalpies in kJ/mol, machine-learned potential, ±2 kJ/mol)**

O=C(O)N1CCC(O)CC1 + S → O=C(O)N1CCC(S)CC1 + O; broken C-O in O=C(O)N1CCC(O)CC1 400, S-H in S 380; formed C-S in O=C(O)N1CCC(S)CC1 312, O-H in O 496; ΔH 780 - 808 = -28 kJ/mol